Electron affinities of radicals, computed (isolated molecules, 298.15 K, ±0.4 kcal/mol)

radical,anion,electron affinity (kcal/mol)
[O]C=CCl,[O-]C=CCl,48.2
[O]C=COC(F)(F)F,[O-]C=COC(F)(F)F,51.7
[O]C=C[SiH3],[O-]C=C[SiH3],55.9
[O]C=CB(O)O,[O-]C=CB(O)O,61.3
[O]B(O)C=CO,[O-]B(O)C=CO,77.6